Calculated bond dissociation enthalpies of OCCC1CN1 (isolated molecules, 298.15 K, from a machine-learned potential, ±1.8 kJ/mol)

bond,radicals formed,bond dissociation enthalpy (kJ/mol)
O-H,[O]CCC1CN1 + [H],449.7
C-H,OCCC1[CH]N1 + [H],439.1
C-H,OCC[C]1CN1 + [H],434.4
C-C,[CH2]CO + [CH]1CN1,414.5
C-H,OC[CH]C1CN1 + [H],410.5
C-O,[OH] + [CH2]CC1CN1,404.4
N-H,OCCC1C[N]1 + [H],399.9
C-H,O[CH]CC1CN1 + [H],387.6
C-C,[CH2]O + [CH2]C1CN1,360.3